# Conformers (computed, gas phase, atoms numbered as in the SMILES, hydrogens last, machine-learned potential, ±0.4 kJ/mol)

## OC[C@H]1CC[C@@H](Cc2ccccc2)C1

conformer	shape	ΔE (kJ/mol)
1	H15-O1-C2-C3 59°; O1-C2-C3-C4 177°; C5-C6-C7-C8 -179°; C6-C7-C8-C9 -101°	0.00
2	H15-O1-C2-C3 -60°; O1-C2-C3-C4 63°; C5-C6-C7-C8 -178°; C6-C7-C8-C9 -100°	0.64
3	H15-O1-C2-C3 -179°; O1-C2-C3-C4 179°; C5-C6-C7-C8 -63°; C6-C7-C8-C9 100°	0.74
4	H15-O1-C2-C3 -60°; O1-C2-C3-C4 63°; C5-C6-C7-C8 -64°; C6-C7-C8-C9 101°	0.97
5	H15-O1-C2-C3 -180°; O1-C2-C3-C4 179°; C5-C6-C7-C8 -177°; C6-C7-C8-C9 -97°	1.09

## S[C@H]1CC[C@H](Cc2ccccc2)C1

conformer	shape	ΔE (kJ/mol)
1	H14-S1-C2-C3 -180°; C4-C5-C6-C7 179°; C5-C6-C7-C8 -77°	0.00
2	H14-S1-C2-C3 178°; C4-C5-C6-C7 64°; C5-C6-C7-C8 -100°	0.02
3	H14-S1-C2-C3 -173°; C4-C5-C6-C7 179°; C5-C6-C7-C8 103°	0.50
4	H14-S1-C2-C3 61°; C4-C5-C6-C7 178°; C5-C6-C7-C8 -74°	1.02
5	H14-S1-C2-C3 60°; C4-C5-C6-C7 64°; C5-C6-C7-C8 78°	1.51

## S[C@H]1CC[C@H](Cl)C1

conformer	shape	ΔE (kJ/mol)
1	H8-S1-C2-C3 178°	0.00
2	H8-S1-C2-C3 -60°	0.56
3	H8-S1-C2-C3 -170°	3.38
4	H8-S1-C2-C3 56°	3.59
5	H8-S1-C2-C3 -59°	5.98